## Bonds broken and formed, computed (isolated molecules, 298.15 K, bond dissociation enthalpies in kJ/mol, ±3 kJ/mol)

CN(C)c1ccc2ccc(C#N)cc2n1 + hydrogen fluoride (F) -> N#Cc1ccc2ccc(F)nc2c1 + dimethylamine (CNC); broken C-N in CN(C)c1ccc2ccc(C#N)cc2n1 408, F-H in hydrogen fluoride (F) 570; formed C-F in N#Cc1ccc2ccc(F)nc2c1 527, N-H in dimethylamine (CNC) 393; ΔH 978 - 920 = 58 kJ/mol

CN(C)c1ccc2ccc(C(C)(C)C)nc2c1 + hydrogen fluoride (F) -> CC(C)(C)F + CN(C)c1ccc2cccnc2c1; broken C-C in CN(C)c1ccc2ccc(C(C)(C)C)nc2c1 395, F-H in hydrogen fluoride (F) 570; formed C-F in CC(C)(C)F 489, C-H in CN(C)c1ccc2cccnc2c1 442; ΔH 965 - 931 = 34 kJ/mol

CN(C)c1ccc2ccc(C(N)=O)cc2n1 + hydrogen ([H][H]) -> CN(C)c1ccc2ccc(C=O)cc2n1 + ammonia (N); broken C-N in CN(C)c1ccc2ccc(C(N)=O)cc2n1 410, H-H in hydrogen ([H][H]) 435; formed C-H in CN(C)c1ccc2ccc(C=O)cc2n1 381, N-H in ammonia (N) 449; ΔH 845 - 830 = 15 kJ/mol

CN(C)c1ccc2ccc(C=O)nc2c1 + hydrogen chloride (Cl) -> CN(C)c1cc(Cl)c2ccc(C=O)nc2c1 + hydrogen ([H][H]); broken C-H in CN(C)c1ccc2ccc(C=O)nc2c1 472, Cl-H in hydrogen chloride (Cl) 431; formed C-Cl in CN(C)c1cc(Cl)c2ccc(C=O)nc2c1 404, H-H in hydrogen ([H][H]) 435; ΔH 903 - 839 = 64 kJ/mol